Computed reaction energies (isolated molecules, 298.15 K, ±0.03 eV)

reaction: type; ΔH (eV)
CC(=O)C=Cc1ccc(Cl)cc1 + bromine (BrBr) → CC(=O)C(Br)C(Br)c1ccc(Cl)cc1: addition of bromine to the C=C bond; -0.960
CC(=O)CC(=O)C=CCO + water (O) → CC(=O)CC(=O)CC(O)CO: addition of water to the C=C bond; -0.569
CC(=O)CC(=O)C=CCc1ccccc1 + hydrogen ([H][H]) → CC(=O)CC(O)C=CCc1ccccc1: hydrogenation of the C=O bond; -0.571
CC(=O)CC=CC(=O)CN + water (O) → CC(=O)CCC(O)C(=O)CN: addition of water to the C=C bond; -0.593
CC(=O)CC=CC(=O)C[N+](=O)[O-] + water (O) → CC(O)(O)CC=CC(=O)C[N+](=O)[O-]: hydration of the carbonyl group; -0.263
CC(=O)CCC(=O)C=CC(F)(F)F + hydrogen cyanide (C#N) → CC(=O)CCC(O)(C#N)C=CC(F)(F)F: addition of hydrogen cyanide to the carbonyl group; -0.464
CC(=O)CCC(=O)C=CCO + hydrogen ([H][H]) → CC(=O)CCC(O)C=CCO: hydrogenation of the C=O bond; -0.531
CC(=O)CCC(=O)C=Cc1ccccc1 + 1,3-butadiene (C=CC=C) → CC(=O)CCC(=O)C1CC=CCC1c1ccccc1: Diels-Alder reaction with 1,3-butadiene; -1.596